Distorted molecules, computed positions (Å) and forces (meV/Å, ±9). Atoms in the order of the SMILES, hydrogens last

## CC(=O)C/C=C\[C@H]1C[C@@H]1P(C)C

Energy above the relaxed shape: 3939 meV

29
positions, forces
C -0.182 -1.801 3.326 1806 758 599
C 0.787 -1.351 2.315 3851 -90 -3733
O 1.418 -0.298 2.118 -2182 -1247 1591
C 1.224 -2.495 1.240 -2907 2517 -444
C -0.067 -2.542 0.349 900 -1448 -171
C -0.370 -1.847 -0.739 -811 3128 -2151
C 0.402 -0.659 -1.225 -259 561 1411
C 0.351 -0.164 -2.574 -760 730 -4073
C -0.431 0.697 -1.491 8326 -1327 -1707
P 0.317 2.283 -1.179 3022 -1614 2792
C -0.673 3.355 -2.065 210 2755 -2318
C -0.309 2.485 0.531 4476 4402 -3264
H -0.321 -0.938 3.950 -888 192 482
H -1.057 -2.193 2.805 177 -342 690
H 0.528 -2.474 3.899 -1595 -51 -411
H 2.007 -2.021 0.645 218 -529 437
H 1.425 -3.445 1.695 224 -392 -11
H -0.723 -3.371 0.452 -547 -713 861
H -1.333 -1.799 -1.394 1312 -1332 1669
H 1.342 -0.499 -0.756 577 218 534
H 1.360 0.300 -3.106 -2871 -1158 1644
H -0.364 -0.709 -3.360 1758 1111 1768
H -1.372 0.584 -1.421 -6739 -943 202
H -0.417 4.456 -1.833 -582 -1775 -309
H -0.416 3.162 -3.148 -687 392 992
H -1.660 3.081 -1.814 -1584 393 -269
H 0.078 1.841 1.148 2536 -3585 3227
H -1.240 2.473 0.654 -8189 -1058 121
H -0.203 3.478 0.960 1210 447 -161

Bond to hydrogen, length, relaxed length, force on H away from its neighbour:
C1–H13 1.074 1.085 549
C1–H14 1.091 1.090 -349
C1–H15 1.134 1.090 -1176
C4–H16 1.092 1.087 -312
C4–H17 1.072 1.091 385
C5–H18 1.062 1.083 978
C6–H19 1.166 1.084 -2077
C7–H20 1.063 1.082 779
C8–H21 1.231 1.081 -3499
C8–H22 1.194 1.081 -2723
C9–H23 0.950 1.085 6800
C11–H24 1.154 1.090 -1885
C11–H25 1.130 1.090 -1174
C11–H26 1.055 1.091 1316
C12–H27 0.972 1.089 5432
C12–H28 0.939 1.092 8147
C12–H29 1.087 1.091 463

## OB(O)Cc1cccc(-c2ccc(F)cc2)c1

Energy above the relaxed shape: 697 meV

29
positions, forces
O -3.433 1.098 0.213 39 -16 -18
B -3.728 -0.021 0.934 -27 26 4
O -4.875 -0.036 1.666 3 -3 -7
C -2.796 -1.300 0.973 16 2 10
C -1.632 -1.226 0.026 -16 -12 -8
C -1.687 -1.832 -1.230 17 -9 -18
C -0.624 -1.713 -2.118 -35 -19 -26
C 0.505 -0.983 -1.772 14 10 12
C 0.584 -0.365 -0.521 70 -20 -52
C 1.782 0.415 -0.139 356 192 89
C 3.060 -0.012 -0.507 2538 265 -31
C 4.309 0.676 -0.189 -10549 3478 2913
C 4.027 1.880 0.571 1618 -1861 -1255
F 5.115 2.588 0.914 3 401 243
C 2.781 2.338 0.956 115 -308 -201
C 1.662 1.598 0.596 -13 -31 -17
C -0.491 -0.496 0.361 -13 11 22
H -2.612 1.005 -0.279 -35 4 19
H -5.365 0.784 1.577 12 -5 2
H -3.406 -2.181 0.765 -3 -2 -3
H -2.442 -1.419 2.000 2 2 -2
H -2.563 -2.402 -1.510 2 4 10
H -0.680 -2.185 -3.090 1 9 22
H 1.316 -0.874 -2.478 3 1 6
H 3.176 -0.937 -1.056 -207 -97 -41
H 5.183 0.388 -0.428 6039 -2016 -1666
H 2.697 3.258 1.515 68 -13 -14
H 0.681 1.958 0.873 -20 11 7
H -0.426 -0.044 1.344 3 -6 -1

Bond to hydrogen, length, relaxed length, force on H away from its neighbour:
O1–H18 0.962 0.962 -40
O3–H19 0.959 0.959 -11
C4–H20 1.092 1.092 4
C4–H21 1.093 1.093 -1
C6–H22 1.082 1.082 -6
C7–H23 1.082 1.082 -24
C8–H24 1.081 1.081 -2
C11–H25 1.082 1.082 82
C12–H26 0.951 1.080 6581
C15–H27 1.080 1.080 -24
C16–H28 1.081 1.081 24
C17–H29 1.084 1.084 -3